**Geometry and vibrations, computed (gas phase, Å, at the energy minimum)**

NC(=O)CO/C=C\c1ccc(N)cc1, C10H12N2O2:

Harmonic vibrations (cm^-1): 19, 41, 54, 80, 110, 150, 239, 275, 288, 306, 327, 344, 392, 418, 454, 471, 509, 515, 546, 580, 619, 647, 673, 721, 733, 777, 804, 832, 845, 858, 872, 932, 960, 980, 989, 1033, 1062, 1093, 1096, 1139, 1149, 1202, 1226, 1252, 1310, 1315, 1340, 1360, 1367, 1402, 1436, 1468, 1484, 1557, 1617, 1622, 1656, 1673, 1704, 1770, 3062, 3132, 3154, 3168, 3172, 3183, 3186, 3224, 3568, 3589, 3671, 3730
Zero-point energy: 132.3 kcal/mol
Entropy at 298.15 K (vibrations below 60 cm^-1 counted as 60): 482.5 J/(mol K)
Rotational constants (GHz): 1.461, 0.328, 0.302

26
NC(=O)CO/C=C\c1ccc(N)cc1 C10H12N2O2
C -0.016 1.200 -0.053
H -2.076 -2.649 0.691
H -0.689 1.130 -0.893
O -0.633 -0.788 -2.136
C -1.491 -1.851 -2.512
C 0.666 -1.168 -1.943
C -0.285 2.112 0.957
H 2.885 -0.055 1.139
H -0.332 3.887 2.834
C 1.125 0.386 -0.009
H -1.231 -1.298 -0.007
H -0.997 -2.538 -3.201
C 1.989 0.549 1.082
O -2.607 -3.705 -1.531
H 1.069 3.444 3.613
C 1.460 -0.617 -1.018
C -2.007 -2.666 -1.334
H 2.473 -0.998 -0.999
H 2.406 1.552 2.928
H 1.024 -1.944 -2.609
N -1.780 -2.132 -0.115
N 0.270 3.123 3.092
H -1.173 2.728 0.898
C 1.724 1.458 2.093
C 0.576 2.253 2.046
H -2.349 -1.411 -3.015

N/C=C/OCCCl, C4H8ClNO:

Harmonic vibrations (cm^-1): 82, 98, 106, 180, 245, 290, 320, 331, 408, 651, 767, 799, 806, 821, 921, 1001, 1070, 1095, 1109, 1201, 1218, 1268, 1288, 1309, 1343, 1383, 1422, 1503, 1529, 1655, 1730, 3016, 3063, 3105, 3172, 3198, 3211, 3527, 3622
Zero-point energy: 77.0 kcal/mol
Entropy at 298.15 K (vibrations below 60 cm^-1 counted as 60): 380.3 J/(mol K)
Rotational constants (GHz): 7.214, 0.707, 0.650

15
N/C=C/OCCCl C4H8ClNO
N -2.624 -0.063 1.614
H -2.546 0.141 2.599
O 0.005 0.516 -0.939
H -3.272 0.590 1.197
H 1.940 -0.567 -2.331
C -1.136 0.569 -0.188
Cl 3.605 -1.037 -0.741
C 2.205 -0.135 -1.372
H 1.359 0.161 0.581
C -1.367 -0.058 0.968
H 2.509 0.898 -1.506
H -1.886 1.182 -0.669
C 1.062 -0.240 -0.392
H -0.618 -0.674 1.442
H 0.764 -1.284 -0.261

N/C=C/OCCN, C4H10N2O:

Harmonic vibrations (cm^-1): 64, 118, 161, 193, 250, 276, 331, 337, 373, 489, 676, 778, 813, 844, 883, 919, 942, 1013, 1089, 1118, 1150, 1197, 1208, 1266, 1274, 1340, 1347, 1383, 1407, 1453, 1508, 1512, 1655, 1657, 1730, 3000, 3008, 3060, 3082, 3191, 3215, 3512, 3521, 3597, 3615
Zero-point energy: 93.7 kcal/mol
Entropy at 298.15 K (vibrations below 60 cm^-1 counted as 60): 373.5 J/(mol K)
Rotational constants (GHz): 9.594, 1.036, 0.995

17
N/C=C/OCCN C4H10N2O
C 0.407 -0.443 0.701
H -1.290 3.164 -1.776
H -0.131 -2.687 -0.541
H 0.340 0.273 1.526
H -0.469 -2.041 1.792
H 1.291 -1.947 1.901
O -0.738 -0.329 -0.126
H 1.306 -0.233 0.114
H -1.791 0.870 -1.368
H 0.640 -3.735 0.433
H 0.265 3.654 -1.614
C -0.917 0.880 -0.731
H 0.693 1.996 0.067
C 0.445 -1.857 1.218
N 0.642 -2.779 0.105
C -0.176 1.980 -0.571
N -0.516 3.235 -1.132

N/C=C/OCc1ccc(F)cc1, C9H10FNO:

Harmonic vibrations (cm^-1): 30, 46, 124, 132, 179, 229, 279, 307, 346, 372, 413, 421, 428, 499, 554, 636, 647, 710, 768, 772, 809, 832, 842, 858, 922, 953, 982, 983, 1033, 1045, 1095, 1113, 1173, 1186, 1227, 1264, 1269, 1296, 1318, 1327, 1346, 1378, 1405, 1451, 1501, 1553, 1646, 1653, 1660, 1730, 3018, 3094, 3174, 3192, 3198, 3210, 3216, 3216, 3522, 3618
Zero-point energy: 110.4 kcal/mol
Entropy at 298.15 K (vibrations below 60 cm^-1 counted as 60): 434.6 J/(mol K)
Rotational constants (GHz): 1.673, 0.501, 0.461

22
N/C=C/OCc1ccc(F)cc1 C9H10FNO
H 0.975 2.208 -2.769
N 0.302 2.715 -2.215
H 2.528 -1.778 1.617
C -1.476 0.552 0.948
H 0.717 3.584 -1.911
H -1.841 -1.585 -0.686
H -0.555 0.969 -1.413
C 1.566 -1.720 1.130
C -0.529 -0.595 0.693
H -2.059 0.360 1.848
C 0.704 -0.651 1.339
C -0.044 -2.708 -0.386
O -0.825 1.780 1.199
C -0.242 2.392 0.122
H -0.309 -3.513 -1.054
F 2.003 -3.765 0.062
C -0.180 1.942 -1.134
C -0.890 -1.625 -0.169
H 0.164 3.353 0.403
H 0.992 0.155 1.999
H -2.169 0.659 0.108
C 1.172 -2.730 0.270